Calculated positions (Å), relaxed positions (Å), forces (eV/Å, ±0.009) and work on the way back, half of force times distance (eV), distorted molecules. Atoms in the order of the SMILES, hydrogens last

C[Si](C)(C)CO/C=C/C(N)=O

{"atoms": ["C", "Si", "C", "C", "C", "O", "C", "C", "C", "N", "O", "H", "H", "H", "H", "H", "H", "H", "H", "H", "H", "H", "H", "H", "H", "H"],
 "positions": [[0.198, -0.887, 3.192], [-0.712, -1.146, 1.445], [-2.497, -0.695, 1.64], [-0.481, -2.87, 0.924], [0.142, 0.048, 0.301], [-0.493, -0.187, -0.974], [0.0, 0.714, -2.006], [0.91, 1.569, -1.939], [1.262, 2.252, -3.231], [2.267, 3.19, -3.156], [0.585, 2.056, -4.306], [-0.258, -1.522, 3.912], [1.265, -1.168, 3.091], [0.049, 0.074, 3.514], [-2.643, 0.369, 1.968], [-3.055, -0.724, 0.626], [-2.993, -1.375, 2.346], [-0.956, -3.511, 1.618], [-0.938, -2.966, -0.022], [0.524, -3.104, 0.778], [0.117, 1.093, 0.603], [1.274, -0.156, 0.259], [-0.53, 0.421, -2.933], [1.462, 1.792, -1.129], [2.613, 3.587, -3.963], [2.873, 3.149, -2.39]],
 "relaxed_positions": [[0.169, -0.898, 3.151], [-0.687, -1.122, 1.508], [-2.487, -0.659, 1.623], [-0.49, -2.866, 0.885], [0.151, 0.046, 0.278], [-0.49, -0.123, -0.993], [-0.043, 0.632, -2.003], [0.942, 1.541, -1.977], [1.256, 2.254, -3.232], [2.266, 3.169, -3.126], [0.665, 2.077, -4.283], [-0.275, -1.55, 3.905], [1.23, -1.144, 3.087], [0.082, 0.128, 3.512], [-2.612, 0.356, 2.002], [-2.959, -0.712, 0.642], [-3.023, -1.335, 2.293], [-0.989, -3.578, 1.544], [-0.923, -2.967, -0.11], [0.562, -3.147, 0.824], [0.063, 1.091, 0.594], [1.219, -0.176, 0.178], [-0.579, 0.445, -2.924], [1.502, 1.765, -1.082], [2.593, 3.589, -3.977], [2.859, 3.19, -2.32]],
 "forces": [[0.093, -2.322, -2.825], [0.977, 1.079, 2.591], [-1.311, 0.868, -1.402], [-0.751, 0.856, -0.166], [1.43, -0.625, -0.487], [1.71, 2.68, -1.445], [-5.826, -6.744, 0.525], [2.799, 3.374, -2.982], [-2.298, 0.055, -2.989], [-1.897, -1.584, 0.928], [2.517, 0.699, 3.383], [-0.326, -0.752, 0.65], [-0.541, 0.371, 0.176], [0.025, 2.525, 0.753], [0.264, -0.987, -0.004], [0.855, -0.244, 1.543], [0.006, 0.284, -0.225], [-0.333, -0.852, 0.666], [-0.727, -0.357, -1.149], [1.755, -0.531, 0.071], [-0.506, 0.205, 0.017], [-1.381, -0.062, -0.164], [0.505, 0.624, 0.632], [1.634, 0.678, 2.737], [0.539, 0.741, -1.898], [0.788, 0.018, 1.062]],
 "work": [[0.069], [0.107], [0.021], [0.008], [0.013], [0.102], [0.403], [0.054], [0.008], [0.032], [0.147], [0.011], [0.014], [0.068], [0.01], [0.052], [0.012], [0.009], [0.045], [0.046], [0.013], [0.045], [-0.002], [0.088], [0.009], [0.032]]}

Sum of the work: 1.416 eV. Energy above the relaxed shape: 1.426 eV

F[C@@H](Cl)C(F)(F)F

{"atoms": ["F", "C", "Cl", "C", "F", "F", "F", "H"],
 "positions": [[1.542, -0.277, 0.616], [0.611, 0.032, -0.338], [0.667, -1.29, -1.407], [-0.614, 0.163, 0.372], [-0.59, 1.23, 1.132], [-1.659, 0.496, -0.675], [-1.027, -0.89, 0.937], [0.966, 0.814, -0.886]],
 "relaxed_positions": [[1.587, -0.272, 0.695], [0.704, -0.019, -0.298], [0.718, -1.321, -1.471], [-0.683, 0.129, 0.326], [-0.656, 1.122, 1.212], [-1.577, 0.43, -0.61], [-1.066, -0.975, 0.947], [0.973, 0.907, -0.799]],
 "forces": [[0.464, 0.486, 0.815], [3.024, -2.745, 0.16], [-0.541, -1.31, -1.307], [-4.922, 2.973, -2.977], [-0.096, -0.203, 0.765], [2.242, -0.717, 2.155], [-0.434, -1.159, 1.368], [0.264, 2.675, -0.98]],
 "work": [[0.044], [0.214], [0.048], [0.188], [0.045], [0.186], [0.065], [0.083]]}

Sum of the work: 0.871 eV. Energy above the relaxed shape: 0.936 eV

C[Si](C)(C)c1ccc(-c2ccncc2)o1

{"atoms": ["C", "Si", "C", "C", "C", "C", "C", "C", "C", "C", "C", "N", "C", "C", "O", "H", "H", "H", "H", "H", "H", "H", "H", "H", "H", "H", "H", "H", "H", "H"],
 "positions": [[3.868, 0.788, 0.209], [2.503, -0.264, 0.205], [2.629, -1.518, -1.128], [2.474, -1.297, 1.698], [1.039, 0.509, 0.015], [0.718, 1.849, -0.218], [-0.771, 2.021, -0.32], [-1.199, 0.745, -0.061], [-2.672, 0.283, -0.322], [-3.687, 1.16, -0.426], [-5.01, 0.748, -0.443], [-5.176, -0.656, -0.18], [-4.125, -1.539, -0.058], [-2.807, -0.909, -0.053], [-0.213, 0.051, -0.138], [3.856, 1.609, 1.197], [3.997, 1.385, -0.807], [5.085, 0.329, 0.328], [2.71, -1.027, -2.09], [1.862, -2.267, -1.265], [3.554, -2.067, -1.044], [2.352, -0.636, 2.707], [3.225, -1.954, 1.848], [1.628, -2.023, 1.824], [1.447, 2.728, -0.238], [-1.262, 2.981, -0.428], [-3.467, 2.112, -0.432], [-5.907, 1.199, -0.49], [-4.404, -2.639, 0.146], [-2.079, -1.648, -0.082]],
 "relaxed_positions": [[3.952, 0.832, 0.178], [2.529, -0.371, 0.204], [2.646, -1.587, -1.204], [2.449, -1.289, 1.825], [0.962, 0.625, 0.003], [0.692, 1.956, -0.145], [-0.722, 2.094, -0.253], [-1.236, 0.834, -0.163], [-2.59, 0.31, -0.202], [-3.69, 1.155, -0.361], [-4.962, 0.607, -0.39], [-5.217, -0.701, -0.277], [-4.159, -1.501, -0.127], [-2.844, -1.057, -0.082], [-0.228, -0.066, -0.008], [3.873, 1.563, 0.982], [4.0, 1.371, -0.769], [4.895, 0.298, 0.303], [2.694, -1.077, -2.165], [1.776, -2.244, -1.215], [3.536, -2.211, -1.105], [2.387, -0.6, 2.668], [3.333, -1.914, 1.96], [1.571, -1.935, 1.855], [1.425, 2.745, -0.174], [-1.281, 3.004, -0.381], [-3.561, 2.224, -0.458], [-5.825, 1.25, -0.512], [-4.374, -2.558, -0.036], [-2.033, -1.757, 0.042]],
 "forces": [[6.612, 4.762, 0.88], [1.765, -5.831, 0.419], [0.57, -0.187, -1.232], [-3.726, 1.95, 3.721], [-5.997, 7.101, -1.986], [0.446, 3.14, 0.37], [3.024, 1.271, 1.073], [-6.364, 6.777, -3.414], [5.908, 6.872, 0.845], [-3.785, -1.207, -0.484], [4.599, -6.158, 1.552], [0.063, -0.482, -0.651], [-1.49, 3.21, 0.288], [-4.653, -11.982, 0.434], [3.554, -11.579, 1.888], [-0.109, -2.132, -3.015], [-0.453, -0.83, 2.177], [-3.892, 0.804, -0.241], [-0.029, 0.248, -0.393], [-0.483, 0.006, 0.401], [0.468, -0.268, 0.216], [0.514, -1.386, -2.194], [3.199, -1.642, 0.358], [0.046, 0.925, -0.628], [-1.095, -1.425, 0.014], [-0.027, -0.384, 0.104], [1.0, 4.929, -0.375], [-2.432, 2.113, -0.31], [0.757, 2.033, -0.381], [2.011, -0.651, 0.56]],
 "work": [[0.369], [0.335], [0.058], [0.291], [0.655], [0.176], [0.156], [0.593], [0.386], [-0.007], [0.586], [0.041], [0.076], [0.966], [0.773], [0.372], [0.046], [0.36], [0.009], [0.031], [0.008], [0.027], [0.16], [0.03], [0.0], [-0.002], [0.234], [-0.042], [0.128], [0.116]]}

Sum of the work: 6.933 eV. Energy above the relaxed shape: 6.989 eV

C#CCC[C@@H](C)OC(=O)CN

{"atoms": ["C", "C", "C", "C", "C", "C", "O", "C", "O", "C", "N", "H", "H", "H", "H", "H", "H", "H", "H", "H", "H", "H", "H", "H"],
 "positions": [[1.324, -0.977, 4.467], [1.294, -0.626, 3.341], [1.189, -0.129, 1.961], [-0.152, 0.505, 1.781], [-0.319, 1.004, 0.171], [0.652, 1.941, -0.241], [-0.191, -0.184, -0.548], [-0.895, -0.228, -1.778], [-1.554, 0.719, -2.165], [-0.746, -1.545, -2.542], [-1.427, -1.586, -3.756], [1.42, -1.331, 5.508], [1.371, -0.945, 1.309], [1.973, 0.618, 1.774], [-0.29, 1.331, 2.302], [-1.0, -0.155, 1.969], [-1.366, 1.303, 0.137], [0.338, 2.329, -1.233], [1.672, 1.565, -0.277], [0.59, 2.795, 0.442], [-0.981, -2.351, -1.863], [0.388, -1.703, -2.61], [-2.345, -1.496, -3.697], [-0.934, -0.79, -4.378]],
 "relaxed_positions": [[1.332, -0.95, 4.497], [1.28, -0.59, 3.347], [1.18, -0.134, 1.963], [-0.186, 0.494, 1.677], [-0.369, 0.943, 0.239], [0.636, 1.973, -0.233], [-0.256, -0.251, -0.575], [-0.877, -0.224, -1.764], [-1.516, 0.709, -2.177], [-0.666, -1.528, -2.509], [-1.319, -1.613, -3.794], [1.388, -1.27, 5.507], [1.343, -0.976, 1.291], [1.977, 0.586, 1.774], [-0.332, 1.358, 2.327], [-0.965, -0.227, 1.921], [-1.377, 1.332, 0.109], [0.394, 2.297, -1.242], [1.645, 1.564, -0.229], [0.611, 2.843, 0.424], [-1.006, -2.339, -1.864], [0.409, -1.668, -2.627], [-2.315, -1.483, -3.68], [-1.014, -0.849, -4.382]],
 "forces": [[0.326, -1.387, 4.05], [0.185, 1.005, -2.641], [0.457, 0.494, 1.504], [-0.424, -2.429, -5.694], [-2.089, -3.067, 4.411], [0.981, 3.219, -1.255], [-0.931, -1.849, -2.87], [-0.009, 1.248, 1.259], [0.71, -1.088, 0.319], [2.388, 0.286, 2.189], [6.952, 1.485, -3.435], [-0.206, 0.49, -1.413], [-0.084, -0.664, -0.817], [-0.115, -0.235, 0.162], [-0.323, 3.767, 2.724], [0.292, -0.194, -0.021], [0.212, 0.567, -0.319], [0.579, -0.177, 0.39], [-0.127, -0.072, 0.003], [0.346, 0.061, -0.125], [-0.586, -0.253, 0.218], [-1.43, 0.317, -0.486], [-4.798, 0.924, 0.274], [-2.308, -2.45, 1.574]],
 "work": [[0.043], [0.009], [-0.002], [0.317], [0.296], [0.039], [0.131], [0.011], [0.017], [0.134], [0.421], [0.019], [0.019], [0.004], [0.092], [0.013], [0.012], [0.017], [0.002], [0.006], [0.006], [-0.005], [-0.064], [0.161]]}

Sum of the work: 1.696 eV. Energy above the relaxed shape: 1.707 eV